Condensation of the acid with methylamine with CN by substituent (calculated, isolated molecules, 298.15 K, ±0.6 kcal/mol)

substituent	molecule	product	reaction enthalpy (kcal/mol)
dihydroxyboryl	N#CC(CB(O)O)C(=O)O	CNC(=O)C(C#N)CB(O)O + O	-13.0
4-cyanophenyl	N#Cc1ccc(CC(C#N)C(=O)O)cc1	CNC(=O)C(C#N)Cc1ccc(C#N)cc1 + O	-12.1
4-methoxyphenyl	COc1ccc(CC(C#N)C(=O)O)cc1	CNC(=O)C(C#N)Cc1ccc(OC)cc1 + O	-10.4
H	CC(C#N)C(=O)O	CNC(=O)C(C)C#N + O	-10.3
2-hydroxyethyl	N#CC(CCCO)C(=O)O	CNC(=O)C(C#N)CCCO + O	-10.3
cyanomethyl	N#CCCC(C#N)C(=O)O	CNC(=O)C(C#N)CCC#N + O	-10.2
acetamido	CC(=O)NCC(C#N)C(=O)O	CNC(=O)C(C#N)CNC(C)=O + O	-9.9